Enthalpies of homolysis, calculated (isolated molecules, 298.15 K, from a machine-learned potential, ±0.019 eV)

**CC(N)(O)B(O)O**

| bond | radicals formed | enthalpy of homolysis (eV) |
| --- | --- | --- |
| B-O | CC(N)(O)[B]O + [OH] | 6.543 |
| O-H | CC(N)(O)B([O])O + [H] | 4.513 |
| O-H | CC(N)([O])B(O)O + [H] | 4.440 |
| C-H | [CH2]C(N)(O)B(O)O + [H] | 4.365 |
| N-H | CC([NH])(O)B(O)O + [H] | 4.247 |
| C-B | C[C](N)O + O[B]O | 4.137 |
| C-O | C[C](N)B(O)O + [OH] | 3.557 |
| C-N | C[C](O)B(O)O + [NH2] | 3.286 |
| C-C | [CH3] + N[C](O)B(O)O | 3.168 |

**CC(N)(O)C#N**

| bond | radicals formed | enthalpy of homolysis (eV) |
| --- | --- | --- |
| C-C | C[C](N)O + [C]#N | 4.813 |
| O-H | CC(N)([O])C#N + [H] | 4.631 |
| C-H | [CH2]C(N)(O)C#N + [H] | 4.513 |
| N-H | CC([NH])(O)C#N + [H] | 4.488 |
| C-O | C[C](N)C#N + [OH] | 3.552 |
| C-C | [CH3] + N#C[C](N)O | 3.378 |
| C-N | C[C](O)C#N + [NH2] | 3.360 |

**CC(N)(O)C(F)(F)F**

| bond | radicals formed | enthalpy of homolysis (eV) |
| --- | --- | --- |
| C-F | CC(N)(O)[C](F)F + [F] | 5.522 |
| O-H | CC(N)([O])C(F)(F)F + [H] | 4.629 |
| C-H | [CH2]C(N)(O)C(F)(F)F + [H] | 4.503 |
| N-H | CC([NH])(O)C(F)(F)F + [H] | 4.492 |
| C-C | C[C](N)O + F[C](F)F | 4.083 |
| C-O | C[C](N)C(F)(F)F + [OH] | 3.996 |
| C-N | C[C](O)C(F)(F)F + [NH2] | 3.802 |
| C-C | [CH3] + N[C](O)C(F)(F)F | 3.757 |

**CC(N)(O)C(F)F**

| bond | radicals formed | enthalpy of homolysis (eV) |
| --- | --- | --- |
| C-F | CC(N)(O)[CH]F + [F] | 5.303 |
| O-H | CC(N)([O])C(F)F + [H] | 4.671 |
| C-H | [CH2]C(N)(O)C(F)F + [H] | 4.510 |
| N-H | CC([NH])(O)C(F)F + [H] | 4.491 |
| C-H | CC(N)(O)[C](F)F + [H] | 4.477 |
| C-O | C[C](N)C(F)F + [OH] | 4.056 |
| C-C | C[C](N)O + F[CH]F | 3.945 |
| C-N | C[C](O)C(F)F + [NH2] | 3.820 |
| C-C | [CH3] + N[C](O)C(F)F | 3.796 |

**CC(N)(O)C1CC1**

| bond | radicals formed | enthalpy of homolysis (eV) |
| --- | --- | --- |
| C-H | CC(N)(O)C1[CH]C1 + [H] | 4.716 |
| C-H | CC(N)(O)[C]1CC1 + [H] | 4.673 |
| O-H | CC(N)([O])C1CC1 + [H] | 4.515 |
| C-H | [CH2]C(N)(O)C1CC1 + [H] | 4.454 |
| N-H | CC([NH])(O)C1CC1 + [H] | 4.416 |
| C-C | C[C](N)O + [CH]1CC1 | 4.124 |
| C-O | C[C](N)C1CC1 + [OH] | 4.081 |
| C-N | C[C](O)C1CC1 + [NH2] | 3.785 |
| C-C | [CH3] + N[C](O)C1CC1 | 3.700 |

**CC(N)(O)C1CO1**

| bond | radicals formed | enthalpy of homolysis (eV) |
| --- | --- | --- |
| O-H | CC(N)([O])C1CO1 + [H] | 4.651 |
| C-H | CC(N)(O)[C]1CO1 + [H] | 4.560 |
| C-H | CC(N)(O)C1[CH]O1 + [H] | 4.548 |
| N-H | CC([NH])(O)C1CO1 + [H] | 4.489 |
| C-H | [CH2]C(N)(O)C1CO1 + [H] | 4.482 |
| C-C | C[C](N)O + [CH]1CO1 | 4.094 |
| C-O | C[C](N)C1CO1 + [OH] | 4.057 |
| C-N | C[C](O)C1CO1 + [NH2] | 3.757 |
| C-C | [CH3] + N[C](O)C1CO1 | 3.754 |

**CC(N)(O)C=O**

| bond | radicals formed | enthalpy of homolysis (eV) |
| --- | --- | --- |
| O-H | CC(N)([O])C=O + [H] | 4.623 |
| N-H | CC([NH])(O)C=O + [H] | 4.447 |
| C-H | [CH2]C(N)(O)C=O + [H] | 4.439 |
| C-H | CC(N)(O)[C]=O + [H] | 3.992 |
| C-C | C[C](N)O + [CH]=O | 3.467 |
| C-O | C[C](N)C=O + [OH] | 3.308 |
| C-N | C[C](O)C=O + [NH2] | 3.024 |
| C-C | [CH3] + N[C](O)C=O | 2.840 |

**CC(N)(O)CC#N**

| bond | radicals formed | enthalpy of homolysis (eV) |
| --- | --- | --- |
| C-C | [CH2]C(C)(N)O + [C]#N | 5.338 |
| O-H | CC(N)([O])CC#N + [H] | 4.632 |
| C-H | [CH2]C(N)(O)CC#N + [H] | 4.504 |
| N-H | CC([NH])(O)CC#N + [H] | 4.480 |
| C-H | CC(N)(O)[CH]C#N + [H] | 4.184 |
| C-O | C[C](N)CC#N + [OH] | 4.133 |
| C-N | C[C](O)CC#N + [NH2] | 3.898 |
| C-C | [CH3] + N#CC[C](N)O | 3.815 |
| C-C | C[C](N)O + [CH2]C#N | 3.506 |